Computed positions (pm), relaxed positions (pm), forces (nN, ±0.014) and work on the way back, half of force times distance (zJ), distorted molecules. Atoms in the order of the SMILES, hydrogens last

## CC(=O)C(=O)CC(N)=O

16
positions, relaxed positions, forces, work
C 83.7 -68.5 -242.5 81.9 -70.9 -241.5 -1.878 -1.861 1.521 5
C 12.0 15.9 -140.5 15.0 15.4 -139.7 4.687 -1.031 0.395 7
O -98.2 57.0 -147.2 -97.8 58.6 -148.3 -4.151 1.216 -0.495 0
C 97.4 57.5 -18.6 98.3 55.3 -17.5 -1.326 -0.872 1.069 1
O 216.7 62.1 -21.6 218.4 64.3 -25.0 1.780 0.192 -0.763 3
C 20.5 85.5 108.1 19.1 87.0 107.1 -2.540 0.801 -1.208 3
C -62.9 -39.0 144.0 -62.1 -35.7 143.5 1.454 1.411 -0.750 3
N -161.2 -16.2 232.6 -162.8 -16.1 231.8 -1.492 -1.301 0.700 1
O -35.4 -147.9 97.4 -34.0 -145.1 98.0 -0.264 -0.081 0.111 0
H 103.3 -168.6 -197.7 104.3 -167.1 -195.2 0.143 1.223 -0.229 1
H 174.9 -22.3 -268.9 176.9 -26.5 -270.8 1.623 0.569 -0.499 1
H 18.7 -85.0 -326.3 16.8 -84.5 -327.1 -0.280 0.210 -0.730 1
H 87.2 111.2 187.8 88.4 111.0 187.4 0.717 0.084 0.617 0
H -47.7 172.9 88.4 -46.0 172.4 88.3 0.831 -1.274 0.433 1
H -192.7 75.7 256.7 -193.9 76.1 255.3 0.227 0.076 -0.182 0
H -224.1 -94.0 250.6 -222.2 -94.1 253.2 0.470 0.635 0.009 0

Sum of the work: 27 zJ. Energy above the relaxed shape: 27 zJ

## O=CCC(=O)C[C@@H](O)c1ccc([N+](=O)[O-])cc1

28
positions, relaxed positions, forces, work
O -221.0 -303.6 153.1 -218.4 -296.8 152.3 -1.264 2.039 -0.996 6
C -328.9 -259.3 113.1 -327.6 -265.6 111.7 2.691 -4.022 0.732 14
C -349.3 -188.2 -13.9 -351.5 -189.9 -16.7 -1.914 -1.434 -3.783 9
C -221.1 -170.6 -94.4 -223.3 -166.5 -93.4 -1.156 6.288 5.680 17
O -195.1 -229.9 -190.5 -198.7 -231.2 -193.0 0.974 -4.717 -5.734 8
C -133.8 -56.2 -44.2 -129.8 -60.9 -40.1 4.056 -6.475 4.706 33
C 7.5 -60.4 -102.1 7.5 -66.1 -106.7 0.302 -4.398 -1.697 16
O -6.8 -36.4 -242.2 -2.7 -37.5 -244.5 0.200 -0.418 -0.560 1
C 101.6 38.7 -37.8 100.6 33.3 -42.5 -1.674 -3.387 -0.823 12
C 137.4 151.6 -105.1 137.2 150.6 -108.2 -0.648 3.121 -3.159 3
C 214.4 247.5 -44.6 220.9 242.6 -46.1 3.141 0.721 1.769 7
C 270.6 215.4 83.4 266.9 215.1 81.5 -1.484 2.072 -1.795 4
N 356.3 312.1 151.7 355.5 311.8 147.5 0.358 2.682 -1.853 3
O 390.4 285.1 266.4 395.2 284.7 259.9 0.269 1.066 -1.179 4
O 385.4 417.7 85.7 384.0 413.7 86.4 -0.539 -3.560 2.919 9
C 233.4 103.2 151.8 232.9 99.0 149.2 0.494 -2.633 0.976 4
C 150.8 9.3 87.2 149.2 8.3 86.0 0.816 1.029 2.098 -2
H -414.3 -301.4 162.4 -418.6 -291.9 168.3 -1.775 0.669 0.808 9
H -420.1 -246.5 -85.0 -421.1 -247.0 -78.3 1.635 0.582 2.324 7
H -406.2 -97.2 -0.2 -399.8 -95.1 9.0 0.423 0.949 0.315 4
H -122.0 -78.9 68.6 -121.6 -73.6 67.9 -0.794 1.367 -2.305 4
H -174.0 34.3 -64.7 -175.1 37.1 -58.1 -2.456 4.608 -0.531 6
H 51.9 -171.9 -92.3 48.8 -166.5 -92.1 -1.433 3.799 0.333 13
H -55.6 -113.4 -279.8 -56.2 -108.3 -281.8 0.850 1.318 1.017 2
H 102.9 175.1 -209.3 100.8 168.6 -208.1 0.207 -1.070 2.032 4
H 244.6 340.7 -96.0 250.7 334.0 -95.0 -0.454 -1.223 0.824 3
H 276.1 78.8 251.2 272.0 81.1 248.0 -0.616 0.676 -1.361 4
H 127.6 -82.0 142.6 122.2 -83.4 136.8 -0.212 0.352 -0.755 3

Sum of the work: 208 zJ. Energy above the relaxed shape: 209 zJ

## CC(=O)NN(C(C)=O)C(=O)O

19
positions, relaxed positions, forces, work
C -99.2 -10.6 263.9 -99.6 -8.6 265.0 -0.499 4.020 2.271 5
C -17.1 20.9 146.3 -13.3 16.8 144.8 3.047 -1.217 -1.986 10
O 95.2 68.4 145.8 94.4 70.9 146.9 -1.534 0.167 0.544 1
N -67.9 -31.0 25.1 -67.1 -32.8 25.4 -0.082 -0.401 1.937 1
N -20.0 27.2 -88.8 -19.3 26.0 -90.6 1.763 -1.977 0.058 2
C 92.3 -31.5 -149.2 92.1 -28.5 -152.1 0.038 4.800 -4.983 14
C 143.0 -158.5 -96.3 146.0 -155.4 -94.2 1.934 3.169 2.869 11
O 141.9 28.9 -250.5 142.3 26.1 -249.3 -1.441 -2.953 4.308 6
C -76.2 150.4 -117.5 -77.3 153.3 -121.6 -3.469 4.306 -1.521 11
O -170.7 194.6 -51.5 -167.8 194.5 -54.7 3.120 -1.730 -1.404 7
O -32.1 211.8 -228.2 -26.5 213.8 -226.4 1.535 -1.925 1.191 3
H -35.9 -10.7 354.6 -37.5 -9.4 353.9 -0.669 0.092 -0.904 1
H -175.3 73.3 271.9 -171.7 72.7 272.6 1.305 -1.463 0.172 3
H -153.0 -100.3 256.4 -154.1 -102.4 256.4 -0.990 -2.054 -0.428 3
H -167.6 -39.5 25.6 -167.7 -40.2 23.7 -0.769 0.024 -0.459 0
H 183.6 -136.2 5.7 185.3 -135.5 5.3 -0.546 -0.510 -1.204 0
H 69.0 -229.3 -88.1 67.7 -230.3 -85.3 -2.800 -2.498 0.434 4
H 220.7 -192.0 -157.5 225.3 -190.3 -159.3 1.809 -0.685 -1.522 5
H 50.2 159.0 -260.5 48.7 159.1 -260.4 -1.752 0.834 0.626 1

Sum of the work: 88 zJ. Energy above the relaxed shape: 88 zJ

## CC(C)(C)[C@@H]1C(=O)NC(=O)[C@H]1c1ccc(Cl)cc1

34
positions, relaxed positions, forces, work
C -186.9 227.1 -123.0 -187.8 226.6 -122.4 -0.212 0.292 1.168 0
C -55.4 153.3 -113.8 -54.7 151.9 -115.0 0.881 -1.585 -0.964 2
C -57.2 33.0 -211.4 -60.7 33.2 -211.2 -3.170 -0.537 0.285 6
C 56.7 245.1 -156.7 58.6 245.9 -155.7 3.496 -0.430 3.962 5
C -33.4 97.0 28.2 -33.0 98.4 28.6 0.243 0.719 1.390 1
C -8.0 208.3 134.8 -10.2 208.1 132.1 -1.168 -3.676 -4.223 7
O -74.0 305.3 147.5 -76.2 307.0 152.4 -1.418 3.296 1.512 8
N 101.8 171.9 202.8 102.7 174.6 204.9 1.875 4.305 5.208 12
C 166.4 60.4 166.5 164.3 57.3 166.0 -1.384 -1.893 -2.364 5
O 263.4 15.0 217.5 262.0 9.7 217.6 2.154 -0.776 1.170 1
C 88.9 3.7 48.3 87.1 3.2 46.1 -0.548 -0.076 -2.486 3
C 50.7 -140.6 63.9 52.8 -142.3 64.0 1.166 -1.257 -0.056 2
C 112.5 -238.8 -16.4 112.0 -239.7 -16.0 -1.640 -0.711 1.282 1
C 79.6 -375.2 1.7 81.6 -374.4 0.6 1.268 1.954 -0.843 3
C -7.7 -412.5 99.9 -8.8 -411.5 98.9 -0.905 1.609 0.556 1
Cl -48.4 -576.0 119.1 -47.9 -578.7 120.2 -0.298 -1.369 0.267 2
C -69.2 -316.2 180.2 -68.6 -316.5 180.8 -0.293 0.181 0.666 0
C -39.5 -180.8 164.0 -37.2 -182.5 162.7 0.726 -0.972 -0.963 2
H -203.3 263.7 -222.4 -204.7 261.0 -224.6 -0.071 0.186 -1.015 1
H -188.3 312.8 -55.1 -189.3 312.4 -55.7 -0.109 -0.341 -0.129 0
H -268.7 160.4 -97.3 -270.5 160.7 -95.2 -0.304 -0.036 0.094 0
H -84.8 67.1 -312.9 -84.0 68.8 -311.6 0.574 -0.112 0.634 1
H 36.2 -21.7 -214.5 33.7 -20.9 -216.3 0.201 -0.079 -0.097 0
H -141.0 -38.7 -181.6 -138.4 -37.4 -181.3 1.830 1.169 -0.436 3
H 160.3 194.2 -155.2 156.1 196.9 -151.8 -2.415 1.128 0.279 7
H 45.4 279.3 -253.5 43.2 279.8 -258.1 -0.774 0.980 -3.313 9
H 60.6 335.3 -91.1 61.6 334.1 -91.6 0.191 -0.992 -0.612 1
H -126.3 45.5 57.9 -124.7 47.0 58.4 0.496 0.218 -0.096 1
H 136.9 230.6 281.6 136.5 231.3 281.0 -0.646 -1.213 -1.623 0
H 152.5 13.2 -42.9 155.3 12.5 -38.6 -0.243 -0.161 1.319 3
H 182.4 -210.9 -93.4 183.1 -210.5 -92.1 0.166 0.124 -0.080 0
H 123.9 -450.9 -59.3 127.5 -449.6 -61.8 0.388 -0.361 -0.499 1
H -139.0 -350.8 256.4 -138.1 -347.5 257.3 0.282 0.381 -0.262 1
H -83.0 -106.3 228.3 -83.4 -108.9 227.4 -0.341 0.038 0.277 0

Sum of the work: 88 zJ. Energy above the relaxed shape: 88 zJ